**Geometry, computed (gas phase, Å, at the energy minimum)**

46
C18H22O6
H 2.134 -2.689 0.918
O -3.706 0.899 1.198
C -0.052 -0.840 -1.077
O -0.667 1.703 4.882
H 1.074 0.264 4.681
H 0.715 -2.688 -2.927
C -3.023 2.137 1.302
H -3.382 3.618 -0.866
H 3.524 -2.169 -0.030
H -1.280 -1.089 2.432
H -2.860 2.166 3.430
C 3.483 -1.672 -4.594
H 2.719 0.212 0.141
O -2.681 -0.384 -1.164
H -3.826 2.877 1.300
H 4.850 -0.173 -3.892
H -3.536 -1.085 1.281
C -2.856 2.668 -0.982
H -1.689 3.187 2.598
C 2.313 -2.371 -4.319
O -2.165 2.345 0.220
H 3.597 0.282 -1.832
H 1.957 -3.124 -5.008
H 1.330 -0.325 1.058
C 2.047 -1.153 -2.238
H -0.494 1.161 1.784
H -0.627 -0.965 -1.981
H 3.358 -1.648 1.648
C -2.196 2.224 2.569
C 3.232 -0.467 -2.521
H -3.558 1.882 -1.254
C 1.281 -0.864 -1.004
H -2.614 -0.369 3.340
H 4.037 -1.871 -5.500
H -2.103 2.763 -1.758
C -0.412 1.072 3.890
O -0.804 -0.627 0.067
C -2.127 -0.396 -0.101
O 0.644 0.231 3.817
C 3.940 -0.721 -3.688
C -1.201 1.076 2.610
C -2.855 -0.235 1.236
C 1.607 -2.119 -3.149
C 2.810 -1.856 0.730
C 2.029 -0.623 0.279
C -1.964 -0.245 2.471

Structure: CC/C(=C\OC(=O)[C@H]1C[C@H](C(=O)O)C[C@@H](OC)O1)c1ccccc1

40
C14H21N3OS
H 1.122 1.335 1.537
H 2.546 2.985 0.407
N -1.236 -2.274 -1.114
C -0.417 -3.109 -0.280
C 3.824 -3.661 1.069
H -3.034 -1.772 -2.945
H -1.619 -1.016 -3.652
C -1.376 0.782 1.004
H -0.995 2.444 -0.295
N 1.488 -4.298 1.161
C 0.692 0.467 -0.365
H -0.511 -4.145 -0.596
C -0.668 2.092 0.693
H 0.489 0.792 -1.389
C 0.724 3.998 1.152
C -2.527 -0.821 -3.083
H -3.120 0.007 -1.190
H 4.889 -3.558 1.207
C -0.581 3.288 1.625
H 1.341 4.274 2.006
H -1.447 3.947 1.586
H 0.499 4.919 0.617
C 1.472 2.990 0.229
N 3.133 -2.937 0.233
H -0.169 -1.021 0.940
H 1.311 3.244 -0.821
O 0.957 -2.711 -0.448
C -0.542 -0.293 0.222
H -0.474 2.942 2.655
S 2.867 -4.785 1.924
H -1.733 0.794 -1.887
H -0.678 -3.040 0.779
C -2.197 -0.184 -1.744
C 1.829 -3.341 0.328
H -1.315 0.570 2.073
H -2.430 0.777 0.734
H 1.569 -0.176 -0.387
C -1.301 -1.022 -0.862
C 0.784 1.675 0.547
H -3.167 -0.160 -3.666

Structure: CC/C(=N/COc1ncsn1)C1C[C@H]2CCC[C@@H]2C1

40
C14H21N3OS
H 1.555 0.094 1.263
H 0.673 2.991 -1.189
H 2.263 1.279 -1.417
H -1.319 -2.321 2.908
C -1.029 -0.524 0.783
C -2.442 -4.859 -4.214
C -1.326 -1.848 -1.111
O -1.993 -3.089 -1.371
H -2.032 -1.166 4.044
C 2.664 2.871 1.467
N -1.320 -2.809 -3.574
C -1.947 -3.483 -2.634
H -0.271 -1.964 -1.367
H 1.659 -0.728 -0.290
C 0.960 2.590 -0.217
H 3.930 2.446 -0.217
H -0.160 2.007 1.534
H 2.164 2.314 2.264
H -0.294 -0.019 2.707
C -1.916 -1.415 2.990
H -0.407 0.405 -1.038
C -1.257 -0.265 2.251
C 2.013 1.445 -0.370
C 1.636 3.658 0.653
H -1.861 0.641 2.344
H -2.855 -5.711 -4.732
C 1.332 0.190 0.196
H 0.921 4.205 1.267
H -2.894 -1.636 2.571
H -1.200 2.405 0.170
N -2.597 -4.650 -2.938
C -0.258 1.932 0.449
N -1.534 -1.579 0.275
H 3.419 3.502 1.933
C 3.239 1.905 0.431
C -0.171 0.464 0.028
H 2.156 4.383 0.024
H 3.785 1.070 0.871
H -1.763 -1.085 -1.760
S -1.522 -3.645 -4.983

Structure: CC/C(=N/COc1ncsn1)[C@@H]1C[C@@H]2CCC[C@@H]2C1

40
C14H21N3OS
C -0.098 -1.735 1.841
C 1.244 -3.537 2.701
H -3.150 0.194 -2.217
H -0.361 -2.513 -1.404
H 0.724 -1.016 1.742
C -0.105 -1.934 -0.517
H -0.737 -3.484 0.830
C 0.089 -2.764 0.740
H -1.530 -0.065 1.893
C 0.107 -2.551 3.106
C -1.387 -1.045 1.437
H 0.369 -1.955 3.979
H -2.246 -1.666 1.704
C -1.016 0.479 -0.530
O 1.749 2.384 -1.437
C 0.366 2.263 -1.091
C -2.912 1.230 -1.977
N 3.443 3.765 -2.132
H 1.000 -4.551 3.015
N 0.167 0.885 -0.772
H 0.796 -1.358 -0.731
H -2.031 2.375 -0.371
H -2.189 -1.271 -0.581
H 2.184 -3.275 3.185
H -3.836 1.804 -2.010
C -2.260 1.333 -0.596
C 2.131 3.608 -1.773
H 2.228 -2.823 0.876
N 1.314 4.639 -1.774
H 0.165 2.918 -0.240
C 1.379 -3.452 1.151
H -2.248 1.607 -2.754
H -0.230 2.601 -1.942
C -1.246 -0.957 -0.127
H 4.560 5.435 -2.746
H -2.963 0.987 0.163
H -0.807 -3.101 3.342
H 1.528 -4.429 0.696
S 2.194 5.950 -2.254
C 3.616 5.023 -2.425

Structure: CC/C(=N\COc1ncsn1)C1C[C@H]2CCC[C@@H]2C1

48
C15H27F3NOP
F -3.831 -0.713 -2.349
C 2.248 -0.411 2.533
C 3.551 -0.565 0.123
H -1.748 -1.021 4.463
C -1.306 2.905 2.586
C -0.436 -0.722 1.173
H 0.983 -1.196 -3.531
N -1.386 0.281 3.189
H -0.646 2.864 3.450
H 2.621 -0.561 -3.487
H 3.192 -0.112 2.990
H 1.608 1.746 -3.922
H -0.196 1.238 -0.842
H -1.417 0.002 -2.601
C -1.636 -1.432 0.527
C -0.914 0.453 2.009
H 2.029 -1.551 -2.157
C 1.747 -0.780 -2.873
C -1.037 -0.514 -1.720
H 0.110 2.111 1.174
H -1.316 -2.427 0.207
H 1.009 -1.467 -0.166
F -3.046 -2.616 -1.715
H -1.256 3.906 2.160
H 2.088 0.959 -1.671
H 1.441 -0.071 3.180
H -0.025 1.103 -3.855
O -1.388 -1.074 3.575
C 0.675 -0.464 0.130
F -4.346 -1.497 -0.412
H -0.033 -1.429 1.896
H -1.551 1.971 0.667
H 0.445 2.425 -2.783
H 2.222 -1.500 2.471
C 1.248 0.494 -2.195
C -3.343 -1.379 -1.292
H 3.373 -1.642 0.172
C 0.157 0.247 -1.138
P 2.169 0.389 0.878
H -2.319 2.726 2.938
H -0.717 -1.510 -2.037
H -2.420 -1.563 1.271
H 3.720 -0.279 -0.912
C -0.895 1.884 1.537
C 0.788 1.500 -3.247
H -2.524 0.306 -0.391
C -2.150 -0.676 -0.692
H 4.458 -0.338 0.685

Structure: CC/C(=N/O)[C@H]1C[C@H](C(F)(F)F)C[C@H](C(C)C)[C@H]1P(C)C

48
C15H27F3NOP
C -0.482 -2.303 -2.601
C 0.614 -0.690 1.063
H 3.148 -0.879 -0.189
P 1.704 1.561 -0.356
H -0.675 -0.757 -4.094
H -0.089 -2.451 -1.596
N -1.988 0.777 -2.897
C -0.322 -0.857 -3.069
H 2.579 -2.459 0.376
H 2.400 0.176 1.905
F -4.071 0.399 1.682
H 0.289 -1.722 0.864
C -1.089 0.138 -2.243
H -2.204 -1.282 1.973
H 3.004 -1.824 3.317
C -0.868 0.325 -0.758
H 1.311 3.784 0.430
H -2.896 -0.300 -0.390
H 0.056 -2.975 -3.268
C 2.017 -0.824 1.677
H -3.294 2.087 -2.704
H 3.942 -1.667 1.166
H -0.317 -0.458 3.016
C 0.874 2.821 0.698
F -2.737 0.855 3.311
C -1.901 -0.543 -0.017
H 0.172 2.486 -2.080
C 2.976 -1.491 0.694
H 1.527 1.584 -2.793
F -2.548 1.902 1.437
H -1.531 -2.595 -2.601
C -1.842 -0.364 1.505
H 1.070 -0.604 -1.017
H 1.512 -2.605 2.803
O -2.690 1.684 -2.077
H 1.457 -1.133 3.775
H -1.129 1.360 -0.538
H 0.738 -0.592 -3.069
C -0.419 -0.071 2.005
H 1.797 3.186 -2.120
H -0.260 1.005 2.062
C -2.800 0.701 1.979
H -1.727 -1.593 -0.247
C 1.988 -1.637 2.970
C 0.584 0.055 -0.295
H 1.088 2.647 1.751
C 1.235 2.261 -1.990
H -0.205 2.883 0.552

Structure: CC/C(=N/O)[C@H]1C[C@H](C(F)(F)F)C[C@H](C(C)C)[C@@H]1P(C)C